A relaxed molecule: calculated positions (bohr); atoms in no particular order

Positions:
H1 1.778 1.834 1.649
H2 1.476 -4.146 5.235
C3 1.667 -2.264 4.435
H4 -3.053 0.947 -5.768
H5 1.945 0.740 -2.834
H6 -1.841 -2.613 2.277
C7 0.358 0.170 -1.657
F8 -0.475 3.676 -5.820
H9 -1.326 3.783 -1.055
C10 3.149 -2.009 1.933
H11 2.392 -0.989 5.879
C12 -1.833 1.994 -1.953
H13 -3.508 1.254 -1.008
C14 -0.660 -1.131 3.082
C15 1.164 -0.057 1.075
H16 5.109 -1.394 2.017
H17 -1.838 0.196 4.121
F18 -4.411 4.290 -4.711
Br19 -0.620 -3.133 -3.056
H20 3.020 -3.729 0.812
C21 -2.494 2.581 -4.654

Bonds of each atom but hydrogen, with their lengths:
C3: H2 2.054, C10 2.919, H11 2.058, C14 2.920
C7: H5 2.056, C12 2.866, C15 2.857, Br19 3.718
F8: C21 2.576
C10: C3 2.919, C15 2.913, H16 2.056, H20 2.057
C12: C7 2.866, H9 2.065, H13 2.061, C21 2.842
C14: C3 2.920, H6 2.059, C15 2.917, H17 2.056
C15: H1 2.069, C7 2.857, C10 2.913, C14 2.917
F18: C21 2.569
Br19: C7 3.718
C21: H4 2.055, F8 2.576, C12 2.842, F18 2.569

SMILES: FC(F)C[C@H](Br)C1CCC1

Atoms in the order of the SMILES: F8, C21, F18, C12, C7, Br19, C15, C14, C3, C10